**Enthalpies of homolysis, computed (gas phase, 298.15 K, some bonds left out, ±0.02 eV)**

**CC(=O)OCOC(=O)C(N)C(C)C**

bond: radicals formed | enthalpy of homolysis (eV)
- C-C: methyl radical ([CH3]) + CC(C)C(N)C(=O)OCO[C]=O | 4.134
- C-O: acetyl radical (C[C]=O) + CC(C)C(N)C(=O)OC[O] | 4.201
- C-O: CC([O])=O + [CH2]OC(=O)C(N)C(C)C | 3.913
- C-O: CC(=O)OC[O] + CC(C)C(N)[C]=O | 4.184
- C-C: CC(=O)OCO[C]=O + CC(C)[CH]N | 3.804
- C-N: CC(=O)OCOC(=O)[CH]C(C)C + amino radical ([NH2]) | 3.544
- C-C: CC(=O)OCOC(=O)[CH]N + isopropyl radical (C[CH]C) | 2.993
- C-C: C[CH]C(N)C(=O)OCOC(C)=O + methyl radical ([CH3]) | 3.857
- C-H: [CH2]C(=O)OCOC(=O)C(N)C(C)C + hydrogen atom ([H]) | 4.320
- C-H: CC(=O)O[CH]OC(=O)C(N)C(C)C + hydrogen atom ([H]) | 4.410
- C-H: CC(=O)OCOC(=O)[C](N)C(C)C + hydrogen atom ([H]) | 3.519
- N-H: CC(=O)OCOC(=O)C([NH])C(C)C + hydrogen atom ([H]) | 4.401
- C-H: C[C](C)C(N)C(=O)OCOC(C)=O + hydrogen atom ([H]) | 4.267
- C-H: [CH2]C(C)C(N)C(=O)OCOC(C)=O + hydrogen atom ([H]) | 4.484

**COCS**

- C-O: methyl radical ([CH3]) + [O]CS | 3.638
- C-O: methoxy radical (C[O]) + [CH2]S | 3.481
- C-S: [CH2]OC + sulfanyl radical ([SH]) | 3.138
- C-H: [CH2]OCS + hydrogen atom ([H]) | 4.216
- C-H: CO[CH]S + hydrogen atom ([H]) | 4.078
- S-H: COC[S] + hydrogen atom ([H]) | 3.780

**CSC(C=O)Cc1ccco1**

- C-S: methyl radical ([CH3]) + O=CC([S])Cc1ccco1 | 3.262
- C-S: C[S] + O=C[CH]Cc1ccco1 | 2.822
- C-C: CS[CH]Cc1ccco1 + formyl radical ([CH]=O) | 3.401
- C-C: CS[CH]C=O + [CH2]c1ccco1 | 2.516
- C-C: [CH2]C(C=O)SC + [c]1ccco1 | 4.824
- C-H: [CH2]SC(C=O)Cc1ccco1 + hydrogen atom ([H]) | 4.106
- C-H: CS[C](C=O)Cc1ccco1 + hydrogen atom ([H]) | 3.584
- C-H: CSC([C]=O)Cc1ccco1 + hydrogen atom ([H]) | 3.935
- C-H: CSC([CH]c1ccco1)C=O + hydrogen atom ([H]) | 3.661
- C-H: CSC(C=O)Cc1[c]cco1 + hydrogen atom ([H]) | 5.201
- C-H: CSC(C=O)Cc1c[c]co1 + hydrogen atom ([H]) | 5.201
- C-H: CSC(C=O)Cc1cc[c]o1 + hydrogen atom ([H]) | 5.199

**O=C(C=CBr)Cc1ccc(F)cc1**

- C-C: O=[C]Cc1ccc(F)cc1 + [CH]=CBr | 4.115
- C-Br: [CH]=CC(=O)Cc1ccc(F)cc1 + bromine atom ([Br]) | 3.468
- C-C: O=[C]C=CBr + [CH2]c1ccc(F)cc1 | 3.112
- C-C: [CH2]C(=O)C=CBr + Fc1cc[c]cc1 | 4.209
- C-F: O=C(C=CBr)Cc1cc[c]cc1 + fluorine atom ([F]) | 5.486
- C-H: O=C([C]=CBr)Cc1ccc(F)cc1 + hydrogen atom ([H]) | 4.721
- C-H: O=C(C=[C]Br)Cc1ccc(F)cc1 + hydrogen atom ([H]) | 4.661
- C-H: O=C([CH]c1ccc(F)cc1)C=CBr + hydrogen atom ([H]) | 3.645
- C-H: O=C(C=CBr)Cc1[c]cc(F)cc1 + hydrogen atom ([H]) | 4.900
- C-H: O=C(C=CBr)Cc1c[c]c(F)cc1 + hydrogen atom ([H]) | 5.000

**O=CC=CC=CCC(=O)O**

- C-C: formyl radical ([CH]=O) + [CH]=CC=CCC(=O)O | 4.292
- C-C: [CH]=CC=O + [CH]=CCC(=O)O | 5.155
- C-C: [CH]=CC=CC=O + [CH2]C(=O)O | 4.251
- C-C: [CH2]C=CC=CC=O + O=[C]O | 3.069
- C-O: O=[C]CC=CC=CC=O + hydroxyl radical ([OH]) | 4.743
- C-H: O=[C]C=CC=CCC(=O)O + hydrogen atom ([H]) | 3.923
- C-H: O=C[C]=CC=CCC(=O)O + hydrogen atom ([H]) | 4.919
- C-H: O=CC=[C]C=CCC(=O)O + hydrogen atom ([H]) | 4.429
- C-H: O=CC=C[C]=CCC(=O)O + hydrogen atom ([H]) | 4.330
- C-H: O=CC=CC=[C]CC(=O)O + hydrogen atom ([H]) | 4.814
- C-H: O=CC=CC=C[CH]C(=O)O + hydrogen atom ([H]) | 3.303
- O-H: [O]C(=O)CC=CC=CC=O + hydrogen atom ([H]) | 4.785

**CN(CC#N)C(=O)CC(=O)O**

- C-N: methyl radical ([CH3]) + N#CC[N]C(=O)CC(=O)O | 3.914
- C-N: C[N]C(=O)CC(=O)O + [CH2]C#N | 3.444
- C-C: [CH2]N(C)C(=O)CC(=O)O + [C]#N | 4.695
- C-N: C[N]CC#N + O=[C]CC(=O)O | 4.024
- C-C: CN([C]=O)CC#N + [CH2]C(=O)O | 3.542
- C-C: [CH2]C(=O)N(C)CC#N + O=[C]O | 3.828
- C-O: CN(CC#N)C(=O)C[C]=O + hydroxyl radical ([OH]) | 4.763
- C-H: [CH2]N(CC#N)C(=O)CC(=O)O + hydrogen atom ([H]) | 4.113
- C-H: CN([CH]C#N)C(=O)CC(=O)O + hydrogen atom ([H]) | 3.700
- C-H: CN(CC#N)C(=O)[CH]C(=O)O + hydrogen atom ([H]) | 4.050
- O-H: CN(CC#N)C(=O)CC([O])=O + hydrogen atom ([H]) | 4.821

**C=CC1OCCCC1N**

- C-C: vinyl radical ([CH]=C) + NC1[CH]OCCC1 | 4.278
- C-N: C=CC1[CH]CCCO1 + amino radical ([NH2]) | 3.843
- C-H: [CH]=CC1OCCCC1N + hydrogen atom ([H]) | 4.833
- C-H: C=[C]C1OCCCC1N + hydrogen atom ([H]) | 4.743
- C-H: C=C[C]1OCCCC1N + hydrogen atom ([H]) | 3.677
- C-H: C=CC1O[CH]CCC1N + hydrogen atom ([H]) | 4.217
- C-H: C=CC1OC[CH]CC1N + hydrogen atom ([H]) | 4.339
- C-H: C=CC1OCC[CH]C1N + hydrogen atom ([H]) | 4.323
- C-H: C=CC1OCCC[C]1N + hydrogen atom ([H]) | 4.004
- N-H: C=CC1OCCCC1[NH] + hydrogen atom ([H]) | 4.374

**CN(C)C1COC(C(=O)O)C1**

- C-N: methyl radical ([CH3]) + C[N]C1COC(C(=O)O)C1 | 3.384
- C-N: C[N]C + O=C(O)C1C[CH]CO1 | 3.422
- C-C: CN(C)C1C[CH]OC1 + O=[C]O | 3.773
- C-O: CN(C)C1COC([C]=O)C1 + hydroxyl radical ([OH]) | 4.760
- C-H: [CH2]N(C)C1COC(C(=O)O)C1 + hydrogen atom ([H]) | 4.086
- C-H: CN(C)[C]1COC(C(=O)O)C1 + hydrogen atom ([H]) | 3.977
- C-H: CN(C)C1[CH]OC(C(=O)O)C1 + hydrogen atom ([H]) | 4.193
- C-H: CN(C)C1CO[C](C(=O)O)C1 + hydrogen atom ([H]) | 3.667
- C-H: CN(C)C1[CH]C(C(=O)O)OC1 + hydrogen atom ([H]) | 4.361